## Geometry and vibrations of O=C/C(=N/O)[C@H]1CCC[C@@H]2C[C@@]21Br, C9H12BrNO2 (computed, gas phase, Å, at the energy minimum)

25
C9H12BrNO2
H -1.5010 -0.1020 -2.4333
C -1.0510 -0.5603 -1.5640
N 2.2202 1.8671 1.1811
C 1.1210 1.4765 0.6458
H 3.8807 1.2930 1.7517
H 1.6410 -0.5405 0.3824
H 0.1969 -0.7432 2.1852
H 0.5743 3.5860 0.7431
H -0.7440 -2.3996 0.5549
H -1.9986 -1.7041 1.5509
C -1.2745 -1.4704 0.7703
C 0.1785 -1.3991 -1.8233
O -0.9898 2.4477 0.1446
C 0.1578 2.5988 0.4938
H -2.6859 -1.7271 -0.8473
H -2.6060 -0.0939 -0.1904
Br 1.0820 1.2728 -2.3651
C 0.7470 0.0705 0.2716
H -0.9318 0.4564 1.5759
H 0.3637 -2.2567 -1.1922
C -0.3238 -0.4016 1.2903
C -2.0056 -0.9634 -0.4663
O 3.1265 0.8371 1.3702
H 0.5196 -1.4982 -2.8418
C 0.3027 -0.0458 -1.1881

Frequencies (harmonic, cm-1): 38, 50, 113, 143, 151, 192, 198, 249, 269, 313, 339, 352, 393, 437, 458, 469, 505, 540, 593, 642, 709, 792, 804, 854, 884, 901, 938, 949, 974, 1006, 1014, 1026, 1051, 1077, 1083, 1102, 1128, 1169, 1204, 1234, 1295, 1301, 1316, 1323, 1356, 1373, 1375, 1387, 1403, 1415, 1434, 1485, 1492, 1499, 1517, 1680, 1755, 2990, 3036, 3046, 3056, 3080, 3087, 3093, 3110, 3146, 3178, 3238, 3831
Zero-point energy: 126.7 kcal/mol
Entropy at 298.15 K (vibrations below 60 cm^-1 counted as 60): 464.9 J/(mol K)
Rotational constants (GHz): 0.667, 0.632, 0.452